# Bonds broken and formed, computed (gas phase, 298.15 K, bond dissociation enthalpies in kJ/mol, from a machine-learned potential, ±3 kJ/mol)

CC(C)(C)CNC(=O)c1ccccc1 + Cl → Clc1ccccc1 + CC(C)(C)CNC=O
Broken: C-C in CC(C)(C)CNC(=O)c1ccccc1 422.5, Cl-H in Cl 431.1
Formed: C-Cl in Clc1ccccc1 405.4, C-H in CC(C)(C)CNC=O 393.4
ΔH = 853.6 - 798.8 = 54.8 kJ/mol

CC(C)C(F)NC(=O)c1ccccc1 + N → CC(C)C(N)F + NC(=O)c1ccccc1
Broken: C-N in CC(C)C(F)NC(=O)c1ccccc1 416.9, N-H in N 448.6
Formed: C-N in CC(C)C(N)F 400.0, N-H in NC(=O)c1ccccc1 461.9
ΔH = 865.5 - 861.9 = 3.6 kJ/mol

CC(C)C(NC(=O)c1ccccc1)C(N)=O + N → CC(C)N + NC(=O)CNC(=O)c1ccccc1
Broken: C-C in CC(C)C(NC(=O)c1ccccc1)C(N)=O 307.7, N-H in N 448.6
Formed: C-N in CC(C)N 359.6, C-H in NC(=O)CNC(=O)c1ccccc1 353.1
ΔH = 756.3 - 712.7 = 43.6 kJ/mol